# Electron affinities of radicals, computed (gas phase, 298.15 K, ±1.9 kJ/mol)

radical: anion; electron affinity (kJ/mol)
- Cc1ccc(C[S])cc1: Cc1ccc(C[S-])cc1; 210.7
- N#CC=C[CH]C(N)=O: N#CC=C[CH-]C(N)=O; 235.9
- N#CC=CCC([NH])=O: N#CC=CCC([NH-])=O; 325.2